# Calculated effects of one substituent (isolated molecules, 298.15 K, machine-learned potential, ±2 kJ/mol)

## Bond dissociation enthalpy

substituent: molecule, product, bond dissociation enthalpy (kJ/mol)
- aminomethyl: N#CCNc1cccc(CN)c1, N#C[CH]Nc1cccc(CN)c1 + [H], 340
- hydroxymethyl: N#CCNc1cccc(CO)c1, N#C[CH]Nc1cccc(CO)c1 + [H], 340
- dimethylamino: CN(C)c1cccc(NCC#N)c1, CN(C)c1cccc(N[CH]C#N)c1 + [H], 340
- methyl: Cc1cccc(NCC#N)c1, Cc1cccc(N[CH]C#N)c1 + [H], 341
- hydroxy: N#CCNc1cccc(O)c1, N#C[CH]Nc1cccc(O)c1 + [H], 341
- amino: N#CCNc1cccc(N)c1, N#C[CH]Nc1cccc(N)c1 + [H], 341
- H: N#CCNc1ccccc1, N#C[CH]Nc1ccccc1 + [H], 341
- benzyl: N#CCNc1cccc(Cc2ccccc2)c1, N#C[CH]Nc1cccc(Cc2ccccc2)c1 + [H], 341
- tert-butyl: CC(C)(C)c1cccc(NCC#N)c1, CC(C)(C)c1cccc(N[CH]C#N)c1 + [H], 341
- ethyl: CCc1cccc(NCC#N)c1, CCc1cccc(N[CH]C#N)c1 + [H], 341
- isopropyl: CC(C)c1cccc(NCC#N)c1, CC(C)c1cccc(N[CH]C#N)c1 + [H], 342
- vinyl: C=Cc1cccc(NCC#N)c1, C=Cc1cccc(N[CH]C#N)c1 + [H], 342
- methylthio: CSc1cccc(NCC#N)c1, CSc1cccc(N[CH]C#N)c1 + [H], 342
- methoxy: COc1cccc(NCC#N)c1, COc1cccc(N[CH]C#N)c1 + [H], 342
- ethynyl: C#Cc1cccc(NCC#N)c1, C#Cc1cccc(N[CH]C#N)c1 + [H], 342
- fluoro: N#CCNc1cccc(F)c1, N#C[CH]Nc1cccc(F)c1 + [H], 342
- mercapto: N#CCNc1cccc(S)c1, N#C[CH]Nc1cccc(S)c1 + [H], 342
- methoxycarbonyl: COC(=O)c1cccc(NCC#N)c1, COC(=O)c1cccc(N[CH]C#N)c1 + [H], 343
- phenyl: N#CCNc1cccc(-c2ccccc2)c1, N#C[CH]Nc1cccc(-c2ccccc2)c1 + [H], 343
- chloro: N#CCNc1cccc(Cl)c1, N#C[CH]Nc1cccc(Cl)c1 + [H], 343
- acetoxy: CC(=O)Oc1cccc(NCC#N)c1, CC(=O)Oc1cccc(N[CH]C#N)c1 + [H], 343
- bromo: N#CCNc1cccc(Br)c1, N#C[CH]Nc1cccc(Br)c1 + [H], 343
- carboxy: N#CCNc1cccc(C(=O)O)c1, N#C[CH]Nc1cccc(C(=O)O)c1 + [H], 343
- carbamoyl: N#CCNc1cccc(C(N)=O)c1, N#C[CH]Nc1cccc(C(N)=O)c1 + [H], 344
- formyl: N#CCNc1cccc(C=O)c1, N#C[CH]Nc1cccc(C=O)c1 + [H], 344
- trifluoromethyl: N#CCNc1cccc(C(F)(F)F)c1, N#C[CH]Nc1cccc(C(F)(F)F)c1 + [H], 344
- nitro: N#CCNc1cccc([N+](=O)[O-])c1, N#C[CH]Nc1cccc([N+](=O)[O-])c1 + [H], 345
- cyclopropyl: N#CCNc1cccc(C2CC2)c1, N#C[CH]Nc1cccc(C2CC2)c1 + [H], 346
- cyano: N#CCNc1cccc(C#N)c1, N#C[CH]Nc1cccc(C#N)c1 + [H], 346
- acetyl: CC(=O)c1cccc(NCC#N)c1, CC(=O)c1cccc(N[CH]C#N)c1 + [H], 346
- acetamido: CC(=O)Nc1cccc(NCC#N)c1, CC(=O)Nc1cccc(N[CH]C#N)c1 + [H], 346
- methylsulfonyl: CS(=O)(=O)c1cccc(NCC#N)c1, CS(=O)(=O)c1cccc(N[CH]C#N)c1 + [H], 348

substituent: molecule, product, bond dissociation enthalpy (kJ/mol)
- phenyl: CCc1ccc(-c2ccccc2)o1, CCc1c[c]c(-c2ccccc2)o1 + [H], 499
- 4-fluorophenyl: CCc1ccc(-c2ccc(F)cc2)o1, CCc1c[c]c(-c2ccc(F)cc2)o1 + [H], 499
- 4-nitrophenyl: CCc1ccc(-c2ccc([N+](=O)[O-])cc2)o1, CCc1c[c]c(-c2ccc([N+](=O)[O-])cc2)o1 + [H], 500
- methyl: CCc1ccc(C)o1, CCc1c[c]c(C)o1 + [H], 500
- aminomethyl: CCc1ccc(CN)o1, CCc1c[c]c(CN)o1 + [H], 500
- H: CCc1ccco1, CCc1c[c]co1 + [H], 501
- mercapto: CCc1ccc(S)o1, CCc1c[c]c(S)o1 + [H], 502
- dimethylamino: CCc1ccc(N(C)C)o1, CCc1c[c]c(N(C)C)o1 + [H], 503
- ethynyl: C#Cc1ccc(CC)o1, C#Cc1[c]cc(CC)o1 + [H], 503
- carboxy: CCc1ccc(C(=O)O)o1, CCc1c[c]c(C(=O)O)o1 + [H], 504
- acetamido: CCc1ccc(NC(C)=O)o1, CCc1c[c]c(NC(C)=O)o1 + [H], 505
- chloro: CCc1ccc(Cl)o1, CCc1c[c]c(Cl)o1 + [H], 506
- hydroxy: CCc1ccc(O)o1, CCc1c[c]c(O)o1 + [H], 508

## Loss of hydrogen from the alcohol

substituent: molecule, product, reaction enthalpy (kJ/mol)
- H: CC(O)CO[N+](=O)[O-], CC(=O)CO[N+](=O)[O-] + [H][H], 72
- phenyl: O=[N+]([O-])OCC(O)Cc1ccccc1, O=C(CO[N+](=O)[O-])Cc1ccccc1 + [H][H], 73
- aminomethyl: NCCC(O)CO[N+](=O)[O-], NCCC(=O)CO[N+](=O)[O-] + [H][H], 74
- amino: NCC(O)CO[N+](=O)[O-], NCC(=O)CO[N+](=O)[O-] + [H][H], 76
- methoxy: COCC(O)CO[N+](=O)[O-], COCC(=O)CO[N+](=O)[O-] + [H][H], 78
- methylsulfonyl: CS(=O)(=O)CC(O)CO[N+](=O)[O-], CS(=O)(=O)CC(=O)CO[N+](=O)[O-] + [H][H], 79
- chloro: O=[N+]([O-])OCC(O)CCl, O=C(CCl)CO[N+](=O)[O-] + [H][H], 83